Reaction enthalpies from bond strengths, calculated (isolated molecules, 298.15 K, bond dissociation enthalpies in kcal/mol, ±0.5 kcal/mol)

C#CCCS(=O)(=O)O + chlorine, ClCl -> O=S(=O)(O)CCCl + chloroacetylene, C#CCl; broken C-C in C#CCCS(=O)(=O)O 125.4, Cl-Cl in chlorine, ClCl 57.8; formed C-Cl in O=S(=O)(O)CCCl 83.6, C-Cl in chloroacetylene, C#CCl 109.6; ΔH 183.2 - 193.2 = -10.0 kcal/mol

CC(=O)OCS(=O)(=O)O + ammonia, N -> methylamine, CN + O=COCS(=O)(=O)O; broken C-C in CC(=O)OCS(=O)(=O)O 98.8, N-H in ammonia, N 107.2; formed C-N in methylamine, CN 84.2, C-H in O=COCS(=O)(=O)O 101.9; ΔH 206.0 - 186.1 = 19.9 kcal/mol

CCCS(=O)(=O)O + methane, C -> CC(C)CS(=O)(=O)O + hydrogen, [H][H]; broken C-H in CCCS(=O)(=O)O 98.1, C-H in methane, C 104.7; formed C-C in CC(C)CS(=O)(=O)O 87.2, H-H in hydrogen, [H][H] 104.1; ΔH 202.8 - 191.3 = 11.5 kcal/mol

CN(C)CS(=O)(=O)O + chloromethane, CCl -> trimethylamine, CN(C)C + O=S(=O)(O)CCl; broken N-C in CN(C)CS(=O)(=O)O 81.6, C-Cl in chloromethane, CCl 83.6; formed N-C in trimethylamine, CN(C)C 78.8, C-Cl in O=S(=O)(O)CCl 81.9; ΔH 165.2 - 160.7 = 4.5 kcal/mol